Computed conformers (gas phase, atoms numbered as in the SMILES, hydrogens last, ±0.004 eV)

C[C@@](N)(O)C[C@@H]1CNCC[C@@H]1C(F)(F)F

conformer: shape | relative energy (eV)
- 1: C1-C2-N3-H19 -168°; C1-C2-O4-H21 -75°; C1-C2-C5-C6 -50°; C2-C5-C6-C7 -54°; C10-C11-C12-F13 68°; C5 on C6 axial; C12 on C11 equatorial | 0.000
- 2: C1-C2-N3-H19 57°; C1-C2-O4-H21 -54°; C1-C2-C5-C6 -47°; C2-C5-C6-C7 -53°; C10-C11-C12-F13 68°; C5 on C6 axial; C12 on C11 equatorial | 0.027
- 3: C1-C2-N3-H19 -47°; C1-C2-O4-H21 -78°; C1-C2-C5-C6 58°; C2-C5-C6-C7 -107°; C10-C11-C12-F13 63°; C5 on C6 axial; C12 on C11 equatorial | 0.058
- 4: C1-C2-N3-H19 -87°; C1-C2-O4-H21 -157°; C1-C2-C5-C6 55°; C2-C5-C6-C7 -102°; C10-C11-C12-F13 68°; C5 on C6 axial; C12 on C11 equatorial | 0.083
- 5: C1-C2-N3-H19 -49°; C1-C2-O4-H21 -76°; C1-C2-C5-C6 -51°; C2-C5-C6-C7 -61°; C10-C11-C12-F13 -53° | 0.278

C[C@@](N)(O)C[C@@H]1CNCC[C@H]1C(F)(F)F

- 1: C1-C2-N3-H19 -167°; C1-C2-O4-H21 -74°; C1-C2-C5-C6 -68°; C2-C5-C6-C7 -101°; C10-C11-C12-F13 -52°; C5 on C6 equatorial; C12 on C11 equatorial | 0.000
- 2: C1-C2-N3-H19 51°; C1-C2-O4-H21 -57°; C1-C2-C5-C6 164°; C2-C5-C6-C7 -172°; C10-C11-C12-F13 -173°; C5 on C6 axial; C12 on C11 axial | 0.032
- 3: C1-C2-N3-H19 -70°; C1-C2-O4-H21 -164°; C1-C2-C5-C6 -47°; C2-C5-C6-C7 -60°; C10-C11-C12-F13 -42°; C5 on C6 equatorial; C12 on C11 equatorial | 0.032
- 4: C1-C2-N3-H19 -170°; C1-C2-O4-H21 -74°; C1-C2-C5-C6 163°; C2-C5-C6-C7 -175°; C10-C11-C12-F13 -175°; C5 on C6 axial; C12 on C11 axial | 0.049
- 5: C1-C2-N3-H19 61°; C1-C2-O4-H21 173°; C1-C2-C5-C6 85°; C2-C5-C6-C7 -54°; C10-C11-C12-F13 -161°; C5 on C6 equatorial; C12 on C11 equatorial | 0.077

C[C@@](N)(O)C[C@H]1CNCC[C@@H]1C(F)(F)F

- 1: C1-C2-N3-H19 -49°; C1-C2-O4-H21 -75°; C1-C2-C5-C6 -47°; C2-C5-C6-C7 175°; C10-C11-C12-F13 175°; C5 on C6 axial; C12 on C11 axial | 0.000
- 2: C1-C2-N3-H19 60°; C1-C2-O4-H21 62°; C1-C2-C5-C6 47°; C2-C5-C6-C7 61°; C10-C11-C12-F13 161°; C5 on C6 equatorial; C12 on C11 equatorial | 0.002
- 3: C1-C2-N3-H19 -51°; C1-C2-O4-H21 -71°; C1-C2-C5-C6 166°; C2-C5-C6-C7 60°; C10-C11-C12-F13 161°; C5 on C6 equatorial; C12 on C11 equatorial | 0.016
- 4: C1-C2-N3-H19 -47°; C1-C2-O4-H21 -77°; C1-C2-C5-C6 -87°; C2-C5-C6-C7 52°; C10-C11-C12-F13 44°; C5 on C6 equatorial; C12 on C11 equatorial | 0.048
- 5: C1-C2-N3-H19 54°; C1-C2-O4-H21 61°; C1-C2-C5-C6 44°; C2-C5-C6-C7 59°; C10-C11-C12-F13 178°; C5 on C6 axial; C12 on C11 axial | 0.059